Calculated positions (Å), relaxed molecules. Atoms in the order of the SMILES, hydrogens last

24
C8H15F
C -1.27 -1.29 2.47
C 0.08 -0.74 2.03
C 0.26 -0.69 0.52
C 1.64 -0.17 0.09
C 1.43 0.52 -1.28
C -0.07 0.39 -1.59
C -0.58 1.55 -2.39
F -1.94 1.39 -2.67
C -0.72 0.23 -0.22
H -1.35 -1.34 3.55
H -2.09 -0.68 2.10
H -1.42 -2.30 2.07
H 0.88 -1.33 2.47
H 0.20 0.28 2.43
H 0.13 -1.71 0.13
H 2.38 -0.96 0.05
H 1.99 0.56 0.83
H 1.70 1.57 -1.22
H 2.04 0.08 -2.07
H -0.25 -0.53 -2.17
H -0.47 2.48 -1.82
H -0.06 1.65 -3.34
H -0.75 1.20 0.29
H -1.73 -0.16 -0.27

Bonds of each atom but hydrogen, with their lengths:
C1: C2 1.52, H10 1.08, H11 1.09, H12 1.10
C2: C1 1.52, C3 1.52, H13 1.09, H14 1.10
C3: C2 1.52, C4 1.54, C9 1.53, H15 1.10
C4: C3 1.54, C5 1.55, H16 1.08, H17 1.10
C5: C4 1.55, C6 1.54, H18 1.09, H19 1.09
C6: C5 1.54, C7 1.50, C9 1.52, H20 1.10
C7: C6 1.50, F8 1.40, H21 1.10, H22 1.09
F8: C7 1.40
C9: C3 1.53, C6 1.52, H23 1.10, H24 1.08

SMILES: CC[C@@H]1CC[C@H](CF)C1

---

20
C6H10N2O2
C -2.67 -2.62 1.40
C -2.09 -1.28 1.31
C -1.64 -0.17 1.23
N -1.08 1.06 1.12
C 0.20 1.31 0.62
O 0.62 2.45 0.55
N 0.89 0.20 0.26
C 2.18 0.28 -0.37
O 2.14 0.11 -1.76
C 1.53 1.21 -2.42
H -2.73 -2.95 2.44
H -3.67 -2.64 0.98
H -2.06 -3.33 0.86
H -1.58 1.88 1.41
H 0.42 -0.69 0.29
H 2.60 1.25 -0.10
H 2.81 -0.52 0.00
H 0.48 1.30 -2.15
H 1.61 1.01 -3.49
H 2.04 2.14 -2.18

Bonds of each atom but hydrogen, with their lengths:
C1: C2 1.46, H11 1.09, H12 1.08, H13 1.08
C2: C1 1.46, C3 1.20
C3: C2 1.20, N4 1.36
N4: C3 1.36, C5 1.40, H14 1.00
C5: N4 1.40, O6 1.22, N7 1.36
O6: C5 1.22
N7: C5 1.36, C8 1.44, H15 1.01
C8: N7 1.44, O9 1.40, H16 1.09, H17 1.08
O9: C8 1.40, C10 1.42
C10: O9 1.42, H18 1.09, H19 1.09, H20 1.09

Double bond: C5=O6
Triple bond: C2#C3

SMILES: CC#CNC(=O)NCOC